# Conformers of CO[P@@](=O)(O)OCS(C)(=O)=O, calculated (isolated molecules, atoms numbered as in the SMILES, hydrogens last, from a machine-learned potential, ±0.1 kcal/mol)

conformer: shape | ΔE (kcal/mol)
1: C1-O2-P3-O4 36°; O2-P3-O5-H15 161°; O2-P3-O6-C7 158°; P3-O6-C7-S8 92°; O6-C7-S8-C9 61°; hydrogen bond O5-H···O11 1.87 Å | 0.00
2: C1-O2-P3-O4 -178°; O2-P3-O5-H15 162°; O2-P3-O6-C7 140°; P3-O6-C7-S8 68°; O6-C7-S8-C9 -109°; hydrogen bond O5-H···O10 1.91 Å | 0.28
3: C1-O2-P3-O4 -57°; O2-P3-O5-H15 170°; O2-P3-O6-C7 155°; P3-O6-C7-S8 90°; O6-C7-S8-C9 60°; hydrogen bond O5-H···O11 1.96 Å | 0.86
4: C1-O2-P3-O4 29°; O2-P3-O5-H15 146°; O2-P3-O6-C7 -65°; P3-O6-C7-S8 -101°; O6-C7-S8-C9 -59°; hydrogen bond O5-H···O11 1.80 Å | 1.56
5: C1-O2-P3-O4 -179°; O2-P3-O5-H15 -175°; O2-P3-O6-C7 -139°; P3-O6-C7-S8 -55°; O6-C7-S8-C9 -46°; hydrogen bond O5-H···O10 1.88 Å | 2.61